**Isomers (computed, isolated molecules, 298.15 K)**

C4H2BrClN2 (±1.5 kJ/mol):

{"isomer": "Clc1ncc(Br)cn1", "relative_enthalpy_kj_per_mol": 9.9}
{"isomer": "Clc1nccc(Br)n1", "relative_enthalpy_kj_per_mol": 0.0}
{"isomer": "Clc1ccc(Br)nn1", "relative_enthalpy_kj_per_mol": 99.9}
{"isomer": "Clc1cnc(Br)nc1", "relative_enthalpy_kj_per_mol": 14.6}
{"isomer": "Clc1ccnc(Br)n1", "relative_enthalpy_kj_per_mol": 1.1}

C14H17F3N4O3 (±1.4 kJ/mol):

{"isomer": "O=C(Nc1ccnnc1)[C@@H]1NCC[C@H]2CCCO[C@@]21OC(F)(F)F", "relative_enthalpy_kj_per_mol": 0.0}
{"isomer": "O=C(Nc1ccnnc1)[C@@H]1NCC[C@@H]2CCCO[C@@]21OC(F)(F)F", "relative_enthalpy_kj_per_mol": 19.1}
{"isomer": "O=C(Nc1ccnnc1)[C@@H]1NCC[C@H]2CCCO[C@]21OC(F)(F)F", "relative_enthalpy_kj_per_mol": 20.7}
{"isomer": "O=C(Nc1ccnnc1)[C@@H]1NCC[C@@H]2CCCO[C@]21OC(F)(F)F", "relative_enthalpy_kj_per_mol": 8.4}

C11H9Cl (±0.9 kJ/mol):

{"isomer": "C#CC/C=C/c1cccc(Cl)c1", "relative_enthalpy_kj_per_mol": 0.0}
{"isomer": "C#CC/C=C\\c1cccc(Cl)c1", "relative_enthalpy_kj_per_mol": 8.5}

C14H15NO3 (±1.2 kJ/mol):

{"isomer": "C=C[C@@H](O/C=C\\c1ccc([N+](=O)[O-])cc1)C1CC1", "relative_enthalpy_kj_per_mol": 0.0}
{"isomer": "C=C[C@@H](O/C=C/c1ccc([N+](=O)[O-])cc1)C1CC1", "relative_enthalpy_kj_per_mol": 4.9}

C12H18FNOS (±1.1 kJ/mol):

{"isomer": "CCO[C@@]1(C#N)CCCC[C@@H]2[C@H](F)CS[C@@H]21", "relative_enthalpy_kj_per_mol": 13.2}
{"isomer": "CCO[C@@]1(C#N)CCCC[C@@H]2[C@H]1SC[C@@H]2F", "relative_enthalpy_kj_per_mol": 11.7}
{"isomer": "CCO[C@@]1(C#N)CCCC[C@H]2[C@H](F)CS[C@@H]21", "relative_enthalpy_kj_per_mol": 0.0}
{"isomer": "CCO[C@@]1(C#N)CCCC[C@H]2[C@H](F)CS[C@H]21", "relative_enthalpy_kj_per_mol": 5.3}

C6H4N2O2 (±1.9 kJ/mol):

{"isomer": "N#COC(=O)c1ccc[nH]1", "relative_enthalpy_kj_per_mol": 42.2}
{"isomer": "C#Cc1cc(C(=O)O)n[nH]1", "relative_enthalpy_kj_per_mol": 125.4}
{"isomer": "O=Cc1cnc(C=O)cn1", "relative_enthalpy_kj_per_mol": 60.5}
{"isomer": "C#Cc1cc(C(N)=O)on1", "relative_enthalpy_kj_per_mol": 226.4}
{"isomer": "N#Cc1cocc1C(N)=O", "relative_enthalpy_kj_per_mol": 0.0}